Conformers, calculated (isolated molecules, atoms numbered as in the SMILES, hydrogens last, from a machine-learned potential, ±0.4 kJ/mol)

**O=C(O)CNC(=O)OCC1CC1**

conformer  shape                                                                                   relative energy (kJ/mol)
1          O1-C2-O3-H13 0°; O1-C2-C4-N5 4°; C2-C4-N5-C6 86°; C4-N5-C6-O7 17°; N5-C6-O8-C9 -175°    0.0
2          O1-C2-O3-H13 -1°; O1-C2-C4-N5 6°; C2-C4-N5-C6 75°; C4-N5-C6-O7 17°; N5-C6-O8-C9 179°    0.2
3          O1-C2-O3-H13 0°; O1-C2-C4-N5 -1°; C2-C4-N5-C6 180°; C4-N5-C6-O7 0°; N5-C6-O8-C9 -179°   0.9
4          O1-C2-O3-H13 0°; O1-C2-C4-N5 -5°; C2-C4-N5-C6 -80°; C4-N5-C6-O7 -17°; N5-C6-O8-C9 178°  1.5

**O=C(O)CNC(=O)OCCl**

conformer  shape                                                                                    relative energy (kJ/mol)
1          O1-C2-O3-H11 -1°; O1-C2-C4-N5 3°; C2-C4-N5-C6 84°; C4-N5-C6-O7 16°; N5-C6-O8-C9 -173°    0.0
2          O1-C2-O3-H11 0°; O1-C2-C4-N5 0°; C2-C4-N5-C6 174°; C4-N5-C6-O7 -175°; N5-C6-O8-C9 -174°  4.9
3          O1-C2-O3-H11 0°; O1-C2-C4-N5 -1°; C2-C4-N5-C6 179°; C4-N5-C6-O7 1°; N5-C6-O8-C9 -180°    7.1
4          O1-C2-O3-H11 0°; O1-C2-C4-N5 -4°; C2-C4-N5-C6 -76°; C4-N5-C6-O7 -16°; N5-C6-O8-C9 179°   8.4
5          O1-C2-O3-H11 0°; O1-C2-C4-N5 0°; C2-C4-N5-C6 -180°; C4-N5-C6-O7 180°; N5-C6-O8-C9 180°   12.2

**O=C(O)COC(=O)NCC(F)(F)F**

conformer  shape                                                                                    relative energy (kJ/mol)
1          O1-C2-O3-H14 -1°; O1-C2-C4-O5 2°; C2-C4-O5-C6 75°; C4-O5-C6-O7 7°; O5-C6-N8-C9 -178°     0.0
2          O1-C2-O3-H14 -2°; O1-C2-C4-O5 171°; C2-C4-O5-C6 -72°; C4-O5-C6-O7 -3°; O5-C6-N8-C9 175°  4.2
3          O1-C2-O3-H14 0°; O1-C2-C4-O5 -2°; C2-C4-O5-C6 -76°; C4-O5-C6-O7 -9°; O5-C6-N8-C9 -1°     6.4

**O=C(O)COC(=O)NCCl**

conformer  shape                                                                                                                     relative energy (kJ/mol)
1          O1-C2-O3-H11 1°; O1-C2-C4-O5 -4°; C2-C4-O5-C6 -74°; C4-O5-C6-O7 -7°; O5-C6-N8-C9 167°                                     0.0
2          O1-C2-O3-H11 1°; O1-C2-C4-O5 -3°; C2-C4-O5-C6 -75°; C4-O5-C6-O7 -6°; O5-C6-N8-C9 11°                                      4.7
3          O1-C2-O3-H11 -2°; O1-C2-C4-O5 171°; C2-C4-O5-C6 -72°; C4-O5-C6-O7 -2°; O5-C6-N8-C9 13°                                    8.5
4          O1-C2-O3-H11 175°; O1-C2-C4-O5 122°; C2-C4-O5-C6 83°; C4-O5-C6-O7 -10°; O5-C6-N8-C9 166°; hydrogen bond O3-H···O7 1.80 Å  8.6

**O=C(O)COC(=O)NCF**

conformer  shape                                                                                                                    relative energy (kJ/mol)
1          O1-C2-O3-H11 0°; O1-C2-C4-O5 4°; C2-C4-O5-C6 75°; C4-O5-C6-O7 7°; O5-C6-N8-C9 171°                                       0.0
2          O1-C2-O3-H11 3°; O1-C2-C4-O5 -168°; C2-C4-O5-C6 71°; C4-O5-C6-O7 1°; O5-C6-N8-C9 -13°                                    6.6
3          O1-C2-O3-H11 3°; O1-C2-C4-O5 -170°; C2-C4-O5-C6 70°; C4-O5-C6-O7 2°; O5-C6-N8-C9 14°                                     7.8
4          O1-C2-O3-H11 0°; O1-C2-C4-O5 3°; C2-C4-O5-C6 -173°; C4-O5-C6-O7 1°; O5-C6-N8-C9 15°                                      9.3
5          O1-C2-O3-H11 176°; O1-C2-C4-O5 121°; C2-C4-O5-C6 82°; C4-O5-C6-O7 -8°; O5-C6-N8-C9 -14°; hydrogen bond O3-H···O7 1.79 Å  10.2

**O=CCNC(=O)OCC(=O)O**

conformer  shape                                                                                                                   relative energy (kJ/mol)
1          O1-C2-C3-N4 1°; C2-C3-N4-C5 -171°; C3-N4-C5-O6 -6°; N4-C5-O7-C8 -174°; C5-O7-C8-C9 74°                                  0.0
2          O1-C2-C3-N4 0°; C2-C3-N4-C5 -178°; C3-N4-C5-O6 -4°; N4-C5-O7-C8 170°; C5-O7-C8-C9 82°; hydrogen bond O11-H···O6 1.77 Å  5.1
3          O1-C2-C3-N4 4°; C2-C3-N4-C5 90°; C3-N4-C5-O6 15°; N4-C5-O7-C8 -174°; C5-O7-C8-C9 74°                                    5.2
4          O1-C2-C3-N4 1°; C2-C3-N4-C5 -169°; C3-N4-C5-O6 170°; N4-C5-O7-C8 172°; C5-O7-C8-C9 -76°                                 5.8